Reaction enthalpies from bond strengths (computed, gas phase, 298.15 K, bond dissociation enthalpies in kJ/mol, ±2 kJ/mol)

CSc1cc(C(N)=O)on1 + F (hydrogen fluoride) → CF (fluoromethane) + NC(=O)c1cc(S)no1
Broken: C-S in CSc1cc(C(N)=O)on1 307.3, F-H in F (hydrogen fluoride) 570.3
Formed: C-F in CF (fluoromethane) 461.5, S-H in NC(=O)c1cc(S)no1 356.4
ΔH = 877.6 - 817.9 = 59.7 kJ/mol

CCC(Br)OC + CCl (chloromethane) → C (methane) + COC(Br)CCCl
Broken: H-C in CCC(Br)OC 425.6, C-Cl in CCl (chloromethane) 349.7
Formed: H-C in C (methane) 438.0, C-Cl in COC(Br)CCCl 356.6
ΔH = 775.3 - 794.6 = -19.3 kJ/mol

N#Cc1c[nH]c([N+](=O)[O-])n1 + Cl (hydrogen chloride) → N#Cc1c[nH]c(Cl)n1 + O=[NH+][O-]
Broken: C-N in N#Cc1c[nH]c([N+](=O)[O-])n1 299.1, Cl-H in Cl (hydrogen chloride) 431.1
Formed: C-Cl in N#Cc1c[nH]c(Cl)n1 413.6, N-H in O=[NH+][O-] 294.5
ΔH = 730.2 - 708.1 = 22.1 kJ/mol